# Computed bond dissociation enthalpies of CC(=O)c1ccc2cc(C(=O)O)oc2c1 (isolated molecules, 298.15 K, machine-learned potential, ±0.6 kcal/mol)

bond  radicals formed                                       bond dissociation enthalpy (kcal/mol)
C-H   CC(=O)c1ccc2[c]c(C(=O)O)oc2c1 + hydrogen atom, [H]    121.2
C-H   CC(=O)c1[c]c2oc(C(=O)O)cc2cc1 + hydrogen atom, [H]    114.5
C-H   CC(=O)c1c[c]c2cc(C(=O)O)oc2c1 + hydrogen atom, [H]    113.7
C-H   CC(=O)c1[c]cc2cc(C(=O)O)oc2c1 + hydrogen atom, [H]    112.7
C-C   CC(=O)c1ccc2c[c]oc2c1 + O=[C]O                        111.3
O-H   CC(=O)c1ccc2cc(C([O])=O)oc2c1 + hydrogen atom, [H]    110.8
C-O   CC(=O)c1ccc2cc([C]=O)oc2c1 + hydroxyl radical, [OH]   109.0
C-C   acetyl radical, C[C]=O + O=C(O)c1cc2cc[c]cc2o1        98.2
C-H   [CH2]C(=O)c1ccc2cc(C(=O)O)oc2c1 + hydrogen atom, [H]  96.7
C-C   methyl radical, [CH3] + O=[C]c1ccc2cc(C(=O)O)oc2c1    85.2